Electron affinities of radicals, calculated (isolated molecules, 298.15 K, ±0.02 eV)

| radical | anion | electron affinity (eV) |
| --- | --- | --- |
| [CH2]C(=O)OCC=NCC=C | C=CCN=CCOC([CH2-])=O | 1.983 |